Electron affinities of radicals (computed, gas phase, 298.15 K, ±0.5 kcal/mol)

| radical | anion | electron affinity (kcal/mol) |
| --- | --- | --- |
| O=C([CH]c1ccc(F)cc1)C=C[SiH3] | O=C(C=C[SiH3])[CH-]c1ccc(F)cc1 | 56.8 |
| CC(C)(C)C1CCN([O])C(=O)C1 | CC(C)(C)C1CCN([O-])C(=O)C1 | 35.3 |
| CC(C)(C)C1[CH]C(=O)N(O)CC1 | CC(C)(C)C1[CH-]C(=O)N(O)CC1 | 44.0 |
| C=CC(O)[S] | C=CC(O)[S-] | 58.9 |